## Calculated bond lengths and angles (isolated molecules, atoms numbered as in the SMILES, hydrogens last)

### CC(C)[C@@]12CCO[C@@H]1N[C@@H](S(=O)(=O)c1nc(C(F)(F)F)c[nH]1)CC2

bond,length (Å)
C1-C2,1.527
C2-C3,1.527
C2-C4,1.543
C4-C5,1.532
C5-C6,1.538
C6-O7,1.431
O7-C8,1.430
C8-N9,1.431
N9-C10,1.449
C10-S11,1.792
S11=O12,1.440
S11=O13,1.426
S11-C14,1.767
C14:N15,1.311
N15:C16,1.366
C16-C17,1.487
C17-F18,1.332
C17-F19,1.339
C17-F20,1.339
C16:C21,1.371
C21:N22,1.362
C10-C23,1.522
C23-C24,1.523
C8-C4,1.530
N22:C14,1.356
C24-C4,1.537
C1-H25,1.091
C1-H26,1.089
C1-H27,1.089
C2-H28,1.093
C3-H29,1.089
C3-H30,1.090
C3-H31,1.092
C5-H32,1.089
C5-H33,1.091
C6-H34,1.089
C6-H35,1.091
C8-H36,1.093
N9-H37,1.012
C10-H38,1.098
C21-H39,1.074
N22-H40,1.007
C23-H41,1.088
C23-H42,1.089
C24-H43,1.090
C24-H44,1.092

angle,value (degrees)
C1-C2-C3,109.5
C1-C2-C4,111.5
C3-C2-C4,114.0
C2-C4-C5,114.7
C2-C4-C8,114.3
C2-C4-C24,111.4
C5-C4-C8,99.1
C5-C4-C24,109.0
C8-C4-C24,107.4
C4-C5-C6,103.4
C5-C6-O7,106.8
C6-O7-C8,107.6
O7-C8-N9,111.4
O7-C8-C4,104.3

### CC(C)[C@@]12CCOC[C@@H]1CCC[C@@H](Cc1nn[nH]c1[Si](C)(C)C)C2

bond,length (Å)
C1-C2,1.531
C2-C3,1.529
C2-C4,1.566
C4-C5,1.540
C5-C6,1.517
C6-O7,1.416
O7-C8,1.416
C8-C9,1.532
C9-C10,1.535
C10-C11,1.531
C11-C12,1.527
C12-C13,1.529
C13-C14,1.536
C14-C15,1.492
C15:N16,1.364
N16:N17,1.303
N17:N18,1.335
N18:C19,1.362
C19-Si20,1.868
Si20-C21,1.863
Si20-C22,1.866
Si20-C23,1.868
C13-C24,1.534
C9-C4,1.555
C19:C15,1.387
C24-C4,1.545
C1-H25,1.090
C1-H26,1.090
C1-H27,1.089
C2-H28,1.091
C3-H29,1.090
C3-H30,1.091
C3-H31,1.088
C5-H32,1.092
C5-H33,1.090
C6-H34,1.097
C6-H35,1.089
C8-H36,1.096
C8-H37,1.089
C9-H38,1.095
C10-H39,1.093
C10-H40,1.092
C11-H41,1.093
C11-H42,1.091
C12-H43,1.092
C12-H44,1.094
C13-H45,1.091
C14-H46,1.092
C14-H47,1.092
N18-H48,1.005
C21-H49,1.091
C21-H50,1.090
C21-H51,1.090
C22-H52,1.092
C22-H53,1.091
C22-H54,1.090
C23-H55,1.091
C23-H56,1.091
C23-H57,1.092
C24-H58,1.092
C24-H59,1.094

angle,value (degrees)
C1-C2-C3,108.4
C1-C2-C4,113.4
C3-C2-C4,114.5
C2-C4-C5,110.3
C2-C4-C9,108.4
C2-C4-C24,107.9
C5-C4-C9,107.4
C5-C4-C24,109.2
C9-C4-C24,113.7
C4-C5-C6,112.9
C5-C6-O7,110.1
C6-O7-C8,110.0
O7-C8-C9,113.1
C8-C9-C10,109.6

### CC(C)[C@@]12CCOC[C@@H]1CCC[C@H](Cc1nn[nH]c1[Si](C)(C)C)C2

bond,length (Å)
C1-C2,1.530
C2-C3,1.529
C2-C4,1.562
C4-C5,1.542
C5-C6,1.516
C6-O7,1.417
O7-C8,1.415
C8-C9,1.531
C9-C10,1.538
C10-C11,1.526
C11-C12,1.522
C12-C13,1.527
C13-C14,1.537
C14-C15,1.490
C15:N16,1.365
N16:N17,1.301
N17:N18,1.336
N18:C19,1.364
C19-Si20,1.870
Si20-C21,1.862
Si20-C22,1.868
Si20-C23,1.865
C13-C24,1.537
C9-C4,1.553
C19:C15,1.385
C24-C4,1.544
C1-H25,1.088
C1-H26,1.090
C1-H27,1.091
C2-H28,1.092
C3-H29,1.089
C3-H30,1.091
C3-H31,1.090
C5-H32,1.092
C5-H33,1.091
C6-H34,1.098
C6-H35,1.088
C8-H36,1.096
C8-H37,1.089
C9-H38,1.095
C10-H39,1.092
C10-H40,1.092
C11-H41,1.093
C11-H42,1.094
C12-H43,1.097
C12-H44,1.093
C13-H45,1.091
C14-H46,1.091
C14-H47,1.092
N18-H48,1.005
C21-H49,1.090
C21-H50,1.090
C21-H51,1.092
C22-H52,1.091
C22-H53,1.092
C22-H54,1.090
C23-H55,1.091
C23-H56,1.091
C23-H57,1.091
C24-H58,1.093
C24-H59,1.095

angle,value (degrees)
C1-C2-C3,108.4
C1-C2-C4,114.0
C3-C2-C4,113.9
C2-C4-C5,110.4
C2-C4-C9,109.7
C2-C4-C24,110.4
C5-C4-C9,106.7
C5-C4-C24,106.8
C9-C4-C24,112.7
C4-C5-C6,113.1
C5-C6-O7,110.5
C6-O7-C8,110.3
O7-C8-C9,112.7
C8-C9-C10,109.9

### CC(C)[C@@]12CCSC[C@@H]1CC[C@@H](/N=C/c1nnns1)CC2

bond,length (Å)
C1-C2,1.529
C2-C3,1.530
C2-C4,1.561
C4-C5,1.542
C5-C6,1.521
C6-S7,1.807
S7-C8,1.806
C8-C9,1.532
C9-C10,1.540
C10-C11,1.525
C11-C12,1.525
C12-N13,1.455
N13=C14,1.269
C14-C15,1.462
C15:N16,1.311
N16:N17,1.357
N17:N18,1.279
N18:S19,1.676
C12-C20,1.528
C20-C21,1.534
C9-C4,1.552
S19:C15,1.697
C21-C4,1.547
C1-H22,1.090
C1-H23,1.091
C1-H24,1.089
C2-H25,1.092
C3-H26,1.091
C3-H27,1.090
C3-H28,1.088
C5-H29,1.092
C5-H30,1.091
C6-H31,1.089
C6-H32,1.091
C8-H33,1.090
C8-H34,1.089
C9-H35,1.094
C10-H36,1.091
C10-H37,1.091
C11-H38,1.092
C11-H39,1.093
C12-H40,1.100
C14-H41,1.092
C20-H42,1.092
C20-H43,1.089
C21-H44,1.091
C21-H45,1.094

angle,value (degrees)
C1-C2-C3,108.1
C1-C2-C4,114.1
C3-C2-C4,114.0
C2-C4-C5,109.8
C2-C4-C9,110.0
C2-C4-C21,110.5
C5-C4-C9,109.6
C5-C4-C21,106.1
C9-C4-C21,110.8
C4-C5-C6,115.3
C5-C6-S7,111.4
C6-S7-C8,97.1
S7-C8-C9,114.0
C8-C9-C10,110.7

### CC(C)[C@@]12CCSC[C@H]1CC[C@@H](/N=C/c1nnns1)CC2

bond,length (Å)
C1-C2,1.531
C2-C3,1.529
C2-C4,1.557
C4-C5,1.549
C5-C6,1.521
C6-S7,1.807
S7-C8,1.806
C8-C9,1.528
C9-C10,1.538
C10-C11,1.528
C11-C12,1.524
C12-N13,1.458
N13=C14,1.270
C14-C15,1.461
C15:N16,1.311
N16:N17,1.356
N17:N18,1.279
N18:S19,1.677
C12-C20,1.550
C20-C21,1.528
C9-C4,1.555
S19:C15,1.696
C21-C4,1.544
C1-H22,1.090
C1-H23,1.090
C1-H24,1.088
C2-H25,1.092
C3-H26,1.087
C3-H27,1.090
C3-H28,1.090
C5-H29,1.091
C5-H30,1.093
C6-H31,1.090
C6-H32,1.089
C8-H33,1.091
C8-H34,1.091
C9-H35,1.096
C10-H36,1.094
C10-H37,1.088
C11-H38,1.092
C11-H39,1.089
C12-H40,1.099
C14-H41,1.092
C20-H42,1.091
C20-H43,1.091
C21-H44,1.092
C21-H45,1.090

angle,value (degrees)
C1-C2-C3,108.3
C1-C2-C4,112.6
C3-C2-C4,115.3
C2-C4-C5,109.1
C2-C4-C9,114.2
C2-C4-C21,109.8
C5-C4-C9,105.7
C5-C4-C21,106.5
C9-C4-C21,111.1
C4-C5-C6,115.8
C5-C6-S7,113.0
C6-S7-C8,99.3
S7-C8-C9,113.4
C8-C9-C10,108.4

### CC(C)[C@@]12CCSC[C@H]1CC[C@@H](/N=C\c1nnns1)CC2

bond,length (Å)
C1-C2,1.531
C2-C3,1.528
C2-C4,1.555
C4-C5,1.550
C5-C6,1.521
C6-S7,1.807
S7-C8,1.806
C8-C9,1.529
C9-C10,1.539
C10-C11,1.523
C11-C12,1.524
C12-N13,1.457
N13=C14,1.270
C14-C15,1.477
C15:N16,1.319
N16:N17,1.348
N17:N18,1.281
N18:S19,1.674
C12-C20,1.551
C20-C21,1.527
C9-C4,1.559
S19:C15,1.700
C21-C4,1.549
C1-H22,1.090
C1-H23,1.088
C1-H24,1.090
C2-H25,1.092
C3-H26,1.090
C3-H27,1.090
C3-H28,1.086
C5-H29,1.091
C5-H30,1.093
C6-H31,1.090
C6-H32,1.090
C8-H33,1.091
C8-H34,1.091
C9-H35,1.094
C10-H36,1.095
C10-H37,1.090
C11-H38,1.092
C11-H39,1.088
C12-H40,1.098
C14-H41,1.086
C20-H42,1.091
C20-H43,1.091
C21-H44,1.089
C21-H45,1.092

angle,value (degrees)
C1-C2-C3,108.0
C1-C2-C4,112.7
C3-C2-C4,115.4
C2-C4-C5,109.1
C2-C4-C9,114.2
C2-C4-C21,110.2
C5-C4-C9,105.3
C5-C4-C21,105.9
C9-C4-C21,111.6
C4-C5-C6,115.8
C5-C6-S7,112.9
C6-S7-C8,99.2
S7-C8-C9,113.6
C8-C9-C10,107.8